Enthalpies of isomers (computed, gas phase, 298.15 K)

C13H10FNOS (±0.7 kcal/mol)

isomer: ΔH relative to the lowest isomer listed (kcal/mol)
- N#C[C@@](O)(Cc1ccc(F)cc1)c1cccs1: 3.6
- O=C1N[C@@H](c2cccs2)[C@H]1c1ccc(F)cc1: 0.3
- O=C1N[C@@H](c2ccc(F)cc2)[C@H]1c1cccs1: 0.0

C3H6N4S (±0.4 kcal/mol)

- CN(C)c1nnns1: 19.8
- NCCc1nnns1: 15.0
- CSCc1nn[nH]n1: 13.4
- N#CCNC(=S)NN: 7.7
- CN(C)c1nnsn1: 7.2
- NCCc1nnsn1: 3.2
- CCNc1nnsn1: 0.1
- CNc1nnc(S)[nH]1: 0.0

C14H21N3O4 (±0.3 kcal/mol)

- C=Cc1nonc1C[C@@H](C[C@H]1NCCC[C@@H]1O)C(=O)OC: 2.9
- C=Cc1nonc1C[C@@H](C[C@@H]1NCCC[C@H]1O)C(=O)OC: 2.6
- C=Cc1nonc1C[C@@H](C[C@H]1NCCC[C@H]1O)C(=O)OC: 1.9
- C=Cc1nonc1C[C@@H](C[C@@H]1NCCC[C@@H]1O)C(=O)OC: 0.0

C11H12OS (±0.2 kcal/mol)

- CC(=O)C/C=C\c1cccc(S)c1: 1.2
- CC(=O)C/C=C/c1cccc(S)c1: 0.0